Reaction energies (computed, gas phase, 298.15 K, from a machine-learned potential, ±3 kJ/mol):

reaction,type,ΔH (kJ/mol)
CCC1CC(CO)C(=O)O1 + chlorine (ClCl) ⇌ O=C1OC(CCCl)CC1CO + hydrogen chloride (Cl),chlorination of a saturated carbon,-118.5
CCC1CC(CO)OC1=O + methane (C) ⇌ CCC1CC(C)OC1=O + methanol (CO),exchange of groups with methane,25.8
CCC1CC(Cc2ccccc2)C(=O)O1 + chlorine (ClCl) ⇌ CC(Cl)C1CC(Cc2ccccc2)C(=O)O1 + hydrogen chloride (Cl),chlorination of a saturated carbon,-128.7
CCC1CC(Cc2ccccc2)OC1=O + chlorine (ClCl) ⇌ CCC1CC(Cc2cccc(Cl)c2)OC1=O + hydrogen chloride (Cl),chlorination of the aromatic ring,-123.2